Enthalpies of homolysis, calculated (isolated molecules, 298.15 K, ±0.5 kcal/mol):

C1=CC(c2ccco2)C=C1

bond: radicals formed | enthalpy of homolysis (kcal/mol)
- C-H: C1=C[C](c2ccco2)C=C1 + [H] | 69.0
- C-C: [CH]1C=CC=C1 + [c]1ccco1 | 92.0
- C-H: [C]1=CC(c2ccco2)C=C1 + [H] | 114.7
- C-H: [C]1=CC=CC1c1ccco1 + [H] | 116.8
- C-H: [c]1ccc(C2C=CC=C2)o1 + [H] | 119.7
- C-H: [c]1coc(C2C=CC=C2)c1 + [H] | 119.8
- C-H: [c]1ccoc1C1C=CC=C1 + [H] | 119.9

COCO[SiH2]c1ccc(OC)cc1

- C-O: COCO[SiH2]c1ccc([O])cc1 + [CH3] | 66.1
- C-O: [CH3] + COc1ccc([SiH2]OC[O])cc1 | 82.9
- C-O: C[O] + [CH2]O[SiH2]c1ccc(OC)cc1 | 90.3
- Si-H: COCO[SiH]c1ccc(OC)cc1 + [H] | 93.8
- C-H: CO[CH]O[SiH2]c1ccc(OC)cc1 + [H] | 96.5
- C-H: [CH2]OCO[SiH2]c1ccc(OC)cc1 + [H] | 97.7
- C-H: [CH2]Oc1ccc([SiH2]OCOC)cc1 + [H] | 97.8
- C-O: [CH2]OC + COc1ccc([SiH2][O])cc1 | 99.9
- C-O: COCO[SiH2]c1cc[c]cc1 + C[O] | 102.3
- C-Si: COCO[SiH2] + COc1cc[c]cc1 | 104.7
- C-H: COCO[SiH2]c1[c]cc(OC)cc1 + [H] | 111.2
- C-H: COCO[SiH2]c1c[c]c(OC)cc1 + [H] | 112.3
- O-Si: COC[O] + COc1ccc([SiH2])cc1 | 113.9

CC(=O)OC1CCCC(O)N1

- C-O: CC([O])=O + OC1CCC[CH]N1 | 88.4
- C-C: [CH3] + O=[C]OC1CCCC(O)N1 | 92.6
- C-O: CC(=O)OC1CCC[CH]N1 + [OH] | 93.2
- C-H: CC(=O)OC1CCC[C](O)N1 + [H] | 93.6
- C-H: CC(=O)O[C]1CCCC(O)N1 + [H] | 97.2
- N-H: CC(=O)OC1CCCC(O)[N]1 + [H] | 98.9
- C-H: CC(=O)OC1C[CH]CC(O)N1 + [H] | 99.3
- C-O: C[C]=O + [O]C1CCCC(O)N1 | 99.5
- C-H: CC(=O)OC1CC[CH]C(O)N1 + [H] | 100.5
- C-H: CC(=O)OC1[CH]CCC(O)N1 + [H] | 100.6
- C-H: [CH2]C(=O)OC1CCCC(O)N1 + [H] | 103.0
- O-H: CC(=O)OC1CCCC([O])N1 + [H] | 105.4